# Conformers (calculated, isolated molecules, atoms numbered as in the SMILES, hydrogens last, ±0.4 kJ/mol)

## CC(C)CN(C=O)CCN

conformer,shape,relative energy (kJ/mol)
1,C1-C2-C4-N5 -176°; C2-C4-N5-C6 78°; C4-N5-C6-O7 0°; C4-N5-C8-C9 -74°; N5-C8-C9-N10 -62°,0.0
2,C1-C2-C4-N5 -175°; C2-C4-N5-C6 -114°; C4-N5-C6-O7 -179°; C4-N5-C8-C9 -104°; N5-C8-C9-N10 -176°,0.9
3,C1-C2-C4-N5 176°; C2-C4-N5-C6 100°; C4-N5-C6-O7 -173°; C4-N5-C8-C9 -111°; N5-C8-C9-N10 60°,3.5
4,C1-C2-C4-N5 -58°; C2-C4-N5-C6 -82°; C4-N5-C6-O7 177°; C4-N5-C8-C9 103°; N5-C8-C9-N10 -60°,3.7
5,C1-C2-C4-N5 -61°; C2-C4-N5-C6 -90°; C4-N5-C6-O7 178°; C4-N5-C8-C9 104°; N5-C8-C9-N10 -59°,4.9

## CC(C)CN(C=O)C[Si](C)(C)C

conformer,shape,relative energy (kJ/mol)
1,C1-C2-C4-N5 57°; C2-C4-N5-C6 -121°; C4-N5-C6-O7 -176°; C4-N5-C8-Si9 74°; N5-C8-Si9-C10 36°,0.0
2,C1-C2-C4-N5 174°; C2-C4-N5-C6 122°; C4-N5-C6-O7 171°; C4-N5-C8-Si9 111°; N5-C8-Si9-C10 42°,0.4
3,C1-C2-C4-N5 -62°; C2-C4-N5-C6 103°; C4-N5-C6-O7 175°; C4-N5-C8-Si9 135°; N5-C8-Si9-C10 -21°,2.7
4,C1-C2-C4-N5 -61°; C2-C4-N5-C6 102°; C4-N5-C6-O7 1°; C4-N5-C8-Si9 -90°; N5-C8-Si9-C10 178°,4.9
5,C1-C2-C4-N5 60°; C2-C4-N5-C6 78°; C4-N5-C6-O7 0°; C4-N5-C8-Si9 -83°; N5-C8-Si9-C10 -61°,5.0

## CC(C)CN(C=O)Cc1cccs1

conformer,shape,relative energy (kJ/mol)
1,C1-C2-C4-N5 -57°; C2-C4-N5-C6 115°; C4-N5-C6-O7 -179°; C4-N5-C8-C9 -56°; N5-C8-C9-C10 118°,0.0
2,C1-C2-C4-N5 -57°; C2-C4-N5-C6 112°; C4-N5-C6-O7 -179°; C4-N5-C8-C9 96°; N5-C8-C9-C10 68°,0.7
3,C1-C2-C4-N5 -63°; C2-C4-N5-C6 95°; C4-N5-C6-O7 -174°; C4-N5-C8-C9 77°; N5-C8-C9-C10 -117°,1.2
4,C1-C2-C4-N5 -57°; C2-C4-N5-C6 123°; C4-N5-C6-O7 171°; C4-N5-C8-C9 -71°; N5-C8-C9-C10 -72°,1.6
5,C1-C2-C4-N5 -61°; C2-C4-N5-C6 106°; C4-N5-C6-O7 -2°; C4-N5-C8-C9 -70°; N5-C8-C9-C10 -33°,4.6